# Calculated conformers (gas phase, atoms numbered as in the SMILES, hydrogens last, machine-learned potential, ±0.004 eV)

## C=C[C@@H](CC)S/C=C/C#N

conformer,shape,relative energy (eV)
1,C1-C2-C3-C4 126°; C2-C3-C4-C5 -66°; C2-C3-S6-C7 60°; C3-S6-C7-C8 170°,0.000
2,C1-C2-C3-C4 125°; C2-C3-C4-C5 -174°; C2-C3-S6-C7 60°; C3-S6-C7-C8 169°,0.019
3,C1-C2-C3-C4 -9°; C2-C3-C4-C5 -172°; C2-C3-S6-C7 -62°; C3-S6-C7-C8 -164°,0.027
4,C1-C2-C3-C4 121°; C2-C3-C4-C5 59°; C2-C3-S6-C7 63°; C3-S6-C7-C8 168°,0.047
5,C1-C2-C3-C4 -15°; C2-C3-C4-C5 -69°; C2-C3-S6-C7 -62°; C3-S6-C7-C8 -163°,0.055

## C=C[C@@H](CC)S/C=C\C#N

conformer,shape,relative energy (eV)
1,C1-C2-C3-C4 124°; C2-C3-C4-C5 -65°; C2-C3-S6-C7 59°; C3-S6-C7-C8 174°,0.000
2,C1-C2-C3-C4 123°; C2-C3-C4-C5 -174°; C2-C3-S6-C7 60°; C3-S6-C7-C8 175°,0.016
3,C1-C2-C3-C4 -9°; C2-C3-C4-C5 -172°; C2-C3-S6-C7 -61°; C3-S6-C7-C8 -169°,0.029
4,C1-C2-C3-C4 -14°; C2-C3-C4-C5 -69°; C2-C3-S6-C7 -61°; C3-S6-C7-C8 -168°,0.060
5,C1-C2-C3-C4 122°; C2-C3-C4-C5 -67°; C2-C3-S6-C7 170°; C3-S6-C7-C8 172°,0.082

## CO[C@]1(C=O)CC[C@@H](N[C@@H]2CC[C@H](N(C)C)C2)CC1

conformer,shape,relative energy (eV)
1,C1-O2-C3-C4 70°; O2-C3-C4-O5 -123°; C7-C8-N9-C10 -59°; C8-N9-C10-C11 -64°; C12-C13-N14-C15 -175°; O2 on C3 equatorial; C4 on C3 axial; N9 on C8 equatorial,0.000
2,C1-O2-C3-C4 -67°; O2-C3-C4-O5 -11°; C7-C8-N9-C10 -168°; C8-N9-C10-C11 178°; C12-C13-N14-C15 -176°; O2 on C3 equatorial; C4 on C3 axial; N9 on C8 equatorial,0.122
3,C1-O2-C3-C4 -173°; O2-C3-C4-O5 139°; C7-C8-N9-C10 -78°; C8-N9-C10-C11 -169°; C12-C13-N14-C15 63°; O2 on C3 equatorial; C4 on C3 axial; N9 on C8 equatorial,0.164
4,C1-O2-C3-C4 64°; O2-C3-C4-O5 -150°; C7-C8-N9-C10 -67°; C8-N9-C10-C11 -68°; C12-C13-N14-C15 -176°,0.195
5,C1-O2-C3-C4 -65°; O2-C3-C4-O5 152°; C7-C8-N9-C10 -56°; C8-N9-C10-C11 -67°; C12-C13-N14-C15 -175°,0.206

## CO[C@]1(C=O)CC[C@H](N[C@@H]2CC[C@@H](N(C)C)C2)CC1

conformer,shape,relative energy (eV)
1,C1-O2-C3-C4 71°; O2-C3-C4-O5 1°; C7-C8-N9-C10 91°; C8-N9-C10-C11 -76°; C12-C13-N14-C15 -178°; O2 on C3 axial; C4 on C3 equatorial; N9 on C8 equatorial,0.000
2,C1-O2-C3-C4 65°; O2-C3-C4-O5 -152°; C7-C8-N9-C10 62°; C8-N9-C10-C11 -179°; C12-C13-N14-C15 -56°,0.120
3,C1-O2-C3-C4 -174°; O2-C3-C4-O5 155°; C7-C8-N9-C10 176°; C8-N9-C10-C11 -57°; C12-C13-N14-C15 -177°,0.148
4,C1-O2-C3-C4 70°; O2-C3-C4-O5 -135°; C7-C8-N9-C10 177°; C8-N9-C10-C11 -55°; C12-C13-N14-C15 62°,0.187
5,C1-O2-C3-C4 66°; O2-C3-C4-O5 -138°; C7-C8-N9-C10 106°; C8-N9-C10-C11 -71°; C12-C13-N14-C15 174°,0.209